Computed bonds broken and formed (gas phase, 298.15 K, bond dissociation enthalpies in kJ/mol, ±3 kJ/mol):

COc1cccc(C(=O)Cc2ccccc2)c1 + methane, C → COc1cccc(C(C)=O)c1 + toluene, Cc1ccccc1; broken C-C in COc1cccc(C(=O)Cc2ccccc2)c1 301.1, C-H in methane, C 438.0; formed C-C in COc1cccc(C(C)=O)c1 356.3, C-H in toluene, Cc1ccccc1 374.7; ΔH 739.1 - 731.0 = 8.1 kJ/mol

O=Cc1cc([N+](=O)[O-])[nH]n1 + hydrogen peroxide, OO → O=[N+]([O-])c1cc(O)n[nH]1 + formic acid, O=CO; broken C-C in O=Cc1cc([N+](=O)[O-])[nH]n1 431.8, O-O in hydrogen peroxide, OO 209.5; formed C-O in O=[N+]([O-])c1cc(O)n[nH]1 494.9, C-O in formic acid, O=CO 456.8; ΔH 641.3 - 951.7 = -310.4 kJ/mol